Conformers, computed (gas phase, atoms numbered as in the SMILES, hydrogens last, from a machine-learned potential, ±0.4 kJ/mol)

**CC(=O)CCC(=O)N(C)C**

conformer: shape | ΔE (kJ/mol)
1: C1-C2-C4-C5 -147°; C2-C4-C5-C6 65°; C4-C5-C6-O7 4°; C5-C6-N8-C9 174° | 0.00
2: C1-C2-C4-C5 -143°; C2-C4-C5-C6 65°; C4-C5-C6-O7 2°; C5-C6-N8-C9 -2° | 0.34
3: C1-C2-C4-C5 -180°; C2-C4-C5-C6 179°; C4-C5-C6-O7 0°; C5-C6-N8-C9 175° | 5.91

**CC(=O)CCC(=O)NC(C)=O**

1: C1-C2-C4-C5 155°; C2-C4-C5-C6 -66°; C4-C5-C6-O7 -6°; C5-C6-N8-C9 -180°; C6-N8-C9-C10 2° | 0.00
2: C1-C2-C4-C5 -179°; C2-C4-C5-C6 -83°; C4-C5-C6-O7 -98°; C5-C6-N8-C9 -178°; C6-N8-C9-C10 -3°; hydrogen bond N8-H···O3 2.08 Å | 1.37
3: C1-C2-C4-C5 -155°; C2-C4-C5-C6 66°; C4-C5-C6-O7 3°; C5-C6-N8-C9 -2°; C6-N8-C9-C10 179° | 1.55
4: C1-C2-C4-C5 -180°; C2-C4-C5-C6 -179°; C4-C5-C6-O7 4°; C5-C6-N8-C9 -180°; C6-N8-C9-C10 0° | 5.15

**CC(=O)CCC(=O)[S@](C)=O**

1: C1-C2-C4-C5 -176°; C2-C4-C5-C6 64°; C4-C5-C6-O7 25°; C5-C6-S8-C9 112° | 0.00
2: C1-C2-C4-C5 170°; C2-C4-C5-C6 -68°; C4-C5-C6-O7 -10°; C5-C6-S8-C9 127° | 6.67
3: C1-C2-C4-C5 164°; C2-C4-C5-C6 -68°; C4-C5-C6-O7 -2°; C5-C6-S8-C9 129° | 6.73
4: C1-C2-C4-C5 177°; C2-C4-C5-C6 180°; C4-C5-C6-O7 -105°; C5-C6-S8-C9 116° | 11.71
5: C1-C2-C4-C5 175°; C2-C4-C5-C6 179°; C4-C5-C6-O7 1°; C5-C6-S8-C9 124° | 12.94

**CC(=O)CCC(=O)c1ccc(N)cc1**

1: C1-C2-C4-C5 -148°; C2-C4-C5-C6 66°; C4-C5-C6-O7 2°; C5-C6-C8-C9 1°; C10-C11-N12-H24 25° | 0.00
2: C1-C2-C4-C5 -147°; C2-C4-C5-C6 67°; C4-C5-C6-O7 0°; C5-C6-C8-C9 -178°; C10-C11-N12-H24 24° | 0.33
3: C1-C2-C4-C5 179°; C2-C4-C5-C6 179°; C4-C5-C6-O7 0°; C5-C6-C8-C9 -179°; C10-C11-N12-H24 -24° | 4.18

**CC(=O)CCC(=O)c1ccncc1**

1: C1-C2-C4-C5 155°; C2-C4-C5-C6 -68°; C4-C5-C6-O7 -2°; C5-C6-C8-C9 0° | 0.00
2: C1-C2-C4-C5 175°; C2-C4-C5-C6 -67°; C4-C5-C6-O7 -37°; C5-C6-C8-C9 148° | 3.55
3: C1-C2-C4-C5 179°; C2-C4-C5-C6 -180°; C4-C5-C6-O7 0°; C5-C6-C8-C9 0° | 3.83

**CC(=O)NC(=O)CCC(=O)C#N**

1: C1-C2-N4-C5 -177°; C2-N4-C5-O6 -177°; N4-C5-C7-C8 174°; C5-C7-C8-C9 -67°; C7-C8-C9-O10 -14° | 0.00
2: C1-C2-N4-C5 0°; C2-N4-C5-O6 0°; N4-C5-C7-C8 168°; C5-C7-C8-C9 -67°; C7-C8-C9-O10 -9° | 1.82
3: C1-C2-N4-C5 -2°; C2-N4-C5-O6 -1°; N4-C5-C7-C8 -172°; C5-C7-C8-C9 67°; C7-C8-C9-O10 13° | 1.92
4: C1-C2-N4-C5 178°; C2-N4-C5-O6 -179°; N4-C5-C7-C8 176°; C5-C7-C8-C9 57°; C7-C8-C9-O10 -154° | 3.34
5: C1-C2-N4-C5 179°; C2-N4-C5-O6 -179°; N4-C5-C7-C8 -180°; C5-C7-C8-C9 180°; C7-C8-C9-O10 1° | 6.34